## Conformers of CN/C(=C(/C=C/c1[nH]nnc1Br)n1ncnn1)P(C)C, calculated (isolated molecules, atoms numbered as in the SMILES, hydrogens last, machine-learned potential, ±0.4 kJ/mol)

conformer: shape | relative energy (kJ/mol)
1: C1-N2-C3-C4 -116°; C3-C4-C5-C6 171°; C5-C6-C7-N8 -171°; C3-C4-N13-N14 -58°; N2-C3-P18-C19 99°; hydrogen bond N2-H···N14 2.17 Å | 0.0
2: C1-N2-C3-C4 -134°; C3-C4-C5-C6 -42°; C5-C6-C7-N8 14°; C3-C4-N13-N14 162°; N2-C3-P18-C19 43°; hydrogen bond N2-H···N17 1.92 Å | 9.1
3: C1-N2-C3-C4 162°; C3-C4-C5-C6 -50°; C5-C6-C7-N8 14°; C3-C4-N13-N14 2°; N2-C3-P18-C19 -86°; hydrogen bond N2-H···N14 1.90 Å | 10.3
4: C1-N2-C3-C4 -127°; C3-C4-C5-C6 -48°; C5-C6-C7-N8 167°; C3-C4-N13-N14 -21°; N2-C3-P18-C19 38°; hydrogen bond N2-H···N14 1.96 Å | 11.7